**Conformers, calculated (gas phase, atoms numbered as in the SMILES, hydrogens last, ±0.4 kJ/mol)**

**CO[C@@H]1CC[C@H](Cc2cccc(F)c2)CCN1**

conformer  shape                                                  ΔE (kJ/mol)
1          C1-O2-C3-C4 -168°; C5-C6-C7-C8 163°; C6-C7-C8-C9 109°  0.0
2          C1-O2-C3-C4 -68°; C5-C6-C7-C8 54°; C6-C7-C8-C9 70°     2.8
3          C1-O2-C3-C4 -67°; C5-C6-C7-C8 165°; C6-C7-C8-C9 -72°   4.2
4          C1-O2-C3-C4 -166°; C5-C6-C7-C8 65°; C6-C7-C8-C9 -104°  7.5
5          C1-O2-C3-C4 57°; C5-C6-C7-C8 64°; C6-C7-C8-C9 -109°    10.7

**C#C/C=C/C=C/[S@@](C)=O**

conformer  shape                                 ΔE (kJ/mol)
1          C3-C4-C5-C6 -179°; C5-C6-S7-C8 -119°  0.0
2          C3-C4-C5-C6 179°; C5-C6-S7-C8 121°    7.4
3          C3-C4-C5-C6 30°; C5-C6-S7-C8 -118°    12.5
4          C3-C4-C5-C6 28°; C5-C6-S7-C8 120°     19.8
5          C3-C4-C5-C6 -29°; C5-C6-S7-C8 123°    20.0

**C#C/C=C/C=C\[S@@](C)=O**

conformer  shape                                ΔE (kJ/mol)
1          C3-C4-C5-C6 179°; C5-C6-S7-C8 -122°  0.0
2          C3-C4-C5-C6 -177°; C5-C6-S7-C8 115°  0.3
3          C3-C4-C5-C6 38°; C5-C6-S7-C8 160°    14.2
4          C3-C4-C5-C6 -35°; C5-C6-S7-C8 114°   14.7

**C#C/C=C\C=C/[S@@](C)=O**

conformer  shape                                ΔE (kJ/mol)
1          C3-C4-C5-C6 178°; C5-C6-S7-C8 -122°  0.0
2          C3-C4-C5-C6 -174°; C5-C6-S7-C8 112°  1.7

**C=CO[C@@H](O)/C=C\CC#N**

conformer  shape                                                                                      ΔE (kJ/mol)
1          C1-C2-O3-C4 -8°; C2-O3-C4-O5 70°; O3-C4-O5-H15 71°; O3-C4-C6-C7 -173°; C6-C7-C8-C9 104°    0.0
2          C1-C2-O3-C4 -9°; C2-O3-C4-O5 72°; O3-C4-O5-H15 68°; O3-C4-C6-C7 178°; C6-C7-C8-C9 -127°    0.5
3          C1-C2-O3-C4 -175°; C2-O3-C4-O5 64°; O3-C4-O5-H15 70°; O3-C4-C6-C7 -170°; C6-C7-C8-C9 103°  2.0
4          C1-C2-O3-C4 -175°; C2-O3-C4-O5 65°; O3-C4-O5-H15 67°; O3-C4-C6-C7 180°; C6-C7-C8-C9 -128°  2.4
5          C1-C2-O3-C4 -10°; C2-O3-C4-O5 71°; O3-C4-O5-H15 74°; O3-C4-C6-C7 -13°; C6-C7-C8-C9 -154°   5.3

**C[C@@H](CN)Cc1ccc(Cl)cc1**

conformer  shape                                                                     ΔE (kJ/mol)
1          C1-C2-C3-N4 63°; C2-C3-N4-H19 170°; C1-C2-C5-C6 175°; C2-C5-C6-C7 98°     0.0
2          C1-C2-C3-N4 -178°; C2-C3-N4-H19 -179°; C1-C2-C5-C6 -63°; C2-C5-C6-C7 92°  0.0
3          C1-C2-C3-N4 -173°; C2-C3-N4-H19 -170°; C1-C2-C5-C6 65°; C2-C5-C6-C7 73°   1.5
4          C1-C2-C3-N4 -61°; C2-C3-N4-H19 -57°; C1-C2-C5-C6 64°; C2-C5-C6-C7 74°     3.5
5          C1-C2-C3-N4 -62°; C2-C3-N4-H19 -169°; C1-C2-C5-C6 63°; C2-C5-C6-C7 70°    3.5